Isomers, calculated (isolated molecules, 298.15 K, from a machine-learned potential, ±0.4 kcal/mol)

C6H9BrO:

isomer: ΔH relative to the lowest isomer listed (kcal/mol)
- O=C1CCCC[C@@H]1Br: 0.0
- O=C[C@@H]1CCC[C@H]1Br: 8.2
- C=C[C@@H](CBr)CC=O: 23.8
- O=CC[C@@H](Br)C1CC1: 29.4
- C=C(C)CO/C=C\Br: 41.9
- C=C[C@@H](Br)C[C@H]1CO1: 45.5

C9H13F:

- C=C(C)[C@@H]1CCC=C[C@H]1F: 0.0
- C=C(C)[C@@H]1CCC=C[C@@H]1F: 0.4

C6H12BrF:

- CC(C)(C)[C@@H](F)CBr: 0.0
- CC(C)[C@@H](Br)CCF: 1.0
- CC(C)(C)C[C@@H](F)Br: 1.3
- CC(C)(C)[C@@H](Br)CF: 2.4
- CC(C)CC[C@@H](F)Br: 2.4

C3H2BrN3O:

- O=Cn1ncnc1Br: 0.0
- [N-]=[N+]=NC(=O)/C=C/Br: 29.6

C11H19N:

- C1CC[C@@H]2[C@H]3NCCC[C@@]23CC1: 0.0
- C1CC[C@@H]2[C@@H]3NCCC[C@]23CC1: 15.6
- C1CC[C@@H]2[C@@H]3NCCC[C@@]23CC1: 35.6
- C1CC[C@@H]2[C@H]3NCCC[C@]23CC1: 45.8

C6H10O2:

- CC(=O)[C@@H]1CC[C@@H]1O: 0.0
- O/C=C(\CO)C1CC1: 19.9